# Geometry, calculated (isolated molecules, Å, at the energy minimum)

24
C12H9NO2
O 0.1348 -2.4634 1.5277
C 0.0537 0.8795 1.0618
C -1.1468 -0.5088 -0.6812
C 2.0863 -1.3891 2.2402
H -1.2950 -1.3062 0.0322
C 0.6440 -1.4359 1.9314
C -1.4040 0.3442 -2.9164
C -0.2701 1.6684 -1.2632
H -2.1231 -1.5724 -2.2729
H 3.7946 -0.3321 2.8567
H 0.0237 0.2796 3.0838
H 2.2330 0.6497 2.8041
C 2.7327 -0.2981 2.6617
N -2.2701 0.0530 -5.3433
C -0.2007 -0.1795 2.1241
H -1.2419 -0.4934 2.1049
O 0.6745 1.8862 1.3343
H -0.5809 2.2930 -3.2940
C -1.6087 -0.6690 -1.9811
H 2.6016 -2.3275 2.0842
H 0.2543 2.5628 -0.9606
C -0.7328 1.5178 -2.5576
C -1.8841 0.1820 -4.2590
C -0.4752 0.6593 -0.3178

Structure: C=CC(=O)CC(=O)c1ccc(C#N)cc1

30
C11H16O2S
H 3.0312 -0.0150 2.0500
C -1.2757 0.8350 -0.5516
H -1.7649 -3.7845 -0.0699
C -1.2978 -0.5753 -1.0792
H 1.0965 -0.4649 0.2173
C -1.5772 -1.6549 -0.2437
H 2.7917 1.3291 -0.3948
C -0.9625 -2.1251 -2.9097
H -1.8148 -1.4746 0.7970
C -1.5473 -2.9583 -0.7320
H -0.7286 -2.3016 -3.9501
C 2.4626 1.1213 0.6245
S 0.3191 0.4073 2.2245
H -1.8052 0.8719 0.4025
O 1.4448 -0.0021 3.1184
H 0.9178 2.7233 2.4496
C -0.9921 -0.8260 -2.4179
C 0.0154 2.1362 2.6023
H 0.6388 1.3547 -1.3739
H -0.2583 2.1495 3.6544
H -0.7805 0.0038 -3.0814
H 0.1236 2.4205 -0.0864
C -1.2385 -3.1964 -2.0654
H -1.8151 1.4910 -1.2369
H -0.8096 2.5136 2.0022
C 1.0384 0.5741 0.5522
C 0.1522 1.3734 -0.3955
H -1.2159 -4.2072 -2.4463
O 3.3758 0.2069 1.1733
H 2.4761 2.0745 1.1665

Structure: C[S@](=O)[C@H](CO)CCc1ccccc1

20
C4H11BBrNO2
H -0.2749 1.9826 0.5790
H 3.1966 -0.9874 -0.0647
C -1.8390 0.5587 0.0998
H 3.2647 0.1730 -1.2015
C -0.4278 0.9016 0.5986
Br 0.6182 0.6585 -2.0701
C 2.0803 0.6607 0.3771
H -0.3277 0.5852 1.6415
N 3.2401 0.0138 -0.2026
H -1.9983 1.0479 -0.8628
H 2.1825 1.7397 0.2548
H 2.0782 0.4611 1.4518
O -1.7453 -1.7245 -1.1305
H 0.6222 -0.8494 -0.1289
C 0.7144 0.2364 -0.1449
H -1.3304 -1.1921 -1.8140
H -2.7435 -2.5980 0.8316
B -2.0947 -0.9933 -0.0297
O -2.6563 -1.6601 1.0173
H -2.5592 0.9855 0.7983

Structure: NC[C@H](Br)CCB(O)O

25
C7H7ClN8O2
C 0.6466 -1.0989 1.6903
H 0.5639 0.4617 -3.6520
C -0.3989 1.6683 0.0012
N -0.4206 -1.5231 0.8107
C 0.7112 -0.3457 -2.9359
C -0.4116 -2.3786 -0.2243
N -1.6835 -1.0746 0.9456
H -0.1249 -1.0395 -3.0279
H 1.5838 -1.2091 1.1478
Cl 0.9542 -3.2321 -0.7239
H 0.6595 -1.7104 2.5892
O 1.7003 0.0126 -0.7728
N -2.3771 -1.6281 0.0095
C -0.0032 1.4195 1.3035
C 0.5237 0.3427 2.1513
N -0.9149 2.9173 -0.0773
N -0.3085 2.5899 1.9238
N -1.6105 -2.4578 -0.7468
N -0.3464 0.8998 -1.1520
C 0.7712 0.1973 -1.5352
H -1.0038 1.1728 -1.8646
H 1.6394 -0.8615 -3.1529
N -0.8623 3.4677 1.1096
O 0.8662 0.6084 3.2864
H -0.1536 2.8012 2.8966

Structure: CC(=O)Nc1nn[nH]c1C(=O)Cn1nnnc1Cl

20
C6H11NO2
H -1.1465 2.3348 0.7187
C -0.4566 1.5051 0.5656
C 0.3698 -0.2124 -1.0241
O 1.4365 -0.4652 1.6816
C 0.1068 -0.8348 1.2966
H 1.4049 0.1399 -0.8651
H 0.4125 -2.1207 -0.2894
H -0.2599 1.7749 -1.5776
H -0.6027 0.7184 2.5786
H -1.5701 0.6872 -1.0965
H 1.9934 -1.2437 1.6165
C 0.3628 -0.7647 -2.4206
H -0.2237 -1.6747 1.9101
N -0.0203 -1.2323 -0.0779
H 0.4312 -0.0066 -3.2219
C -0.5466 0.9951 -0.8698
H 0.5512 1.8819 0.7483
C -0.7629 0.3840 1.5550
O 0.3242 -1.9421 -2.6826
H -1.8042 0.0759 1.4544

Structure: O=C[C@H]1CCC[C@H](O)N1